Calculated reaction enthalpies from bond strengths (isolated molecules, 298.15 K, bond dissociation enthalpies in kcal/mol, machine-learned potential, ±0.6 kcal/mol):

C=Cc1ccc(C(C)(C)C)o1 + CCl (chloromethane) → C (methane) + C=Cc1oc(C(C)(C)C)cc1Cl
Broken: H-C in C=Cc1ccc(C(C)(C)C)o1 119.7, C-Cl in CCl (chloromethane) 83.6
Formed: H-C in C (methane) 104.7, C-Cl in C=Cc1oc(C(C)(C)C)cc1Cl 101.8
ΔH = 203.3 - 206.5 = -3.2 kcal/mol